Computed bond dissociation enthalpy by substituent (gas phase, 298.15 K, ±0.5 kcal/mol):

| substituent | molecule | product | bond dissociation enthalpy (kcal/mol) |
| --- | --- | --- | --- |
| aminomethyl | COP(=O)(OC)C(C)CCCN | COP(=O)(OC)C(C)C[CH]CN + [H] | 99.1 |
| cyano | COP(=O)(OC)C(C)CCC#N | COP(=O)(OC)C(C)C[CH]C#N + [H] | 92.9 |
| H | CCC(C)P(=O)(OC)OC | [CH2]CC(C)P(=O)(OC)OC + [H] | 101.2 |
| dimethylamino | COP(=O)(OC)C(C)CCN(C)C | COP(=O)(OC)C(C)C[CH]N(C)C + [H] | 92.6 |
| bromo | COP(=O)(OC)C(C)CCBr | COP(=O)(OC)C(C)C[CH]Br + [H] | 99.2 |
| methyl | CCCC(C)P(=O)(OC)OC | C[CH]CC(C)P(=O)(OC)OC + [H] | 98.4 |
| carbamoyl | COP(=O)(OC)C(C)CCC(N)=O | COP(=O)(OC)C(C)C[CH]C(N)=O + [H] | 97.2 |
| fluoro | COP(=O)(OC)C(C)CCF | COP(=O)(OC)C(C)C[CH]F + [H] | 99.6 |

| substituent | molecule | product | bond dissociation enthalpy (kcal/mol) |
| --- | --- | --- | --- |
| chloro | O=C1CC([N+](=O)[O-])CN1Cl | O=C1C[C]([N+](=O)[O-])CN1Cl + [H] | 94.4 |
| vinyl | C=CN1CC([N+](=O)[O-])CC1=O | C=CN1C[C]([N+](=O)[O-])CC1=O + [H] | 93.5 |
| methoxycarbonyl | COC(=O)N1CC([N+](=O)[O-])CC1=O | COC(=O)N1C[C]([N+](=O)[O-])CC1=O + [H] | 94.2 |
| fluoro | O=C1CC([N+](=O)[O-])CN1F | O=C1C[C]([N+](=O)[O-])CN1F + [H] | 95.0 |
| bromo | O=C1CC([N+](=O)[O-])CN1Br | O=C1C[C]([N+](=O)[O-])CN1Br + [H] | 94.3 |
| tert-butyl | CC(C)(C)N1CC([N+](=O)[O-])CC1=O | CC(C)(C)N1C[C]([N+](=O)[O-])CC1=O + [H] | 93.7 |
| methylthio | CSN1CC([N+](=O)[O-])CC1=O | CSN1C[C]([N+](=O)[O-])CC1=O + [H] | 94.1 |
| H | O=C1CC([N+](=O)[O-])CN1 | O=C1C[C]([N+](=O)[O-])CN1 + [H] | 93.3 |
| acetyl | CC(=O)N1CC([N+](=O)[O-])CC1=O | CC(=O)N1C[C]([N+](=O)[O-])CC1=O + [H] | 94.5 |
| aminomethyl | NCN1CC([N+](=O)[O-])CC1=O | NCN1C[C]([N+](=O)[O-])CC1=O + [H] | 93.8 |
| ethynyl | C#CN1CC([N+](=O)[O-])CC1=O | C#CN1C[C]([N+](=O)[O-])CC1=O + [H] | 93.9 |
| trifluoromethyl | O=C1CC([N+](=O)[O-])CN1C(F)(F)F | O=C1C[C]([N+](=O)[O-])CN1C(F)(F)F + [H] | 94.5 |
| isopropyl | CC(C)N1CC([N+](=O)[O-])CC1=O | CC(C)N1C[C]([N+](=O)[O-])CC1=O + [H] | 93.4 |
| carbamoyl | NC(=O)N1CC([N+](=O)[O-])CC1=O | NC(=O)N1C[C]([N+](=O)[O-])CC1=O + [H] | 94.4 |
| cyclopropyl | O=C1CC([N+](=O)[O-])CN1C1CC1 | O=C1C[C]([N+](=O)[O-])CN1C1CC1 + [H] | 93.9 |
| nitro | O=C1CC([N+](=O)[O-])CN1[N+](=O)[O-] | O=C1C[C]([N+](=O)[O-])CN1[N+](=O)[O-] + [H] | 95.0 |
| hydroxy | O=C1CC([N+](=O)[O-])CN1O | O=C1C[C]([N+](=O)[O-])CN1O + [H] | 94.7 |
| hydroxymethyl | O=C1CC([N+](=O)[O-])CN1CO | O=C1C[C]([N+](=O)[O-])CN1CO + [H] | 94.2 |
| methyl | CN1CC([N+](=O)[O-])CC1=O | CN1C[C]([N+](=O)[O-])CC1=O + [H] | 93.3 |
| methoxy | CON1CC([N+](=O)[O-])CC1=O | CON1C[C]([N+](=O)[O-])CC1=O + [H] | 94.6 |

| substituent | molecule | product | bond dissociation enthalpy (kcal/mol) |
| --- | --- | --- | --- |
| acetoxy | CC(=O)OCCCCC(C)(C)C | [CH2]CCOC(C)=O + [CH2]C(C)(C)C | 89.1 |
| methoxycarbonyl | COC(=O)CCCCC(C)(C)C | [CH2]CCC(=O)OC + [CH2]C(C)(C)C | 89.3 |
| ethynyl | C#CCCCCC(C)(C)C | C#CCC[CH2] + [CH2]C(C)(C)C | 89.0 |
| hydroxymethyl | CC(C)(C)CCCCCO | [CH2]C(C)(C)C + [CH2]CCCO | 88.8 |
| carbamoyl | CC(C)(C)CCCCC(N)=O | [CH2]C(C)(C)C + [CH2]CCC(N)=O | 89.1 |
| aminomethyl | CC(C)(C)CCCCCN | [CH2]C(C)(C)C + [CH2]CCCN | 88.5 |
| carboxy | CC(C)(C)CCCCC(=O)O | [CH2]C(C)(C)C + [CH2]CCC(=O)O | 89.0 |
| dimethylamino | CN(C)CCCCC(C)(C)C | [CH2]CCN(C)C + [CH2]C(C)(C)C | 88.7 |
| trifluoromethyl | CC(C)(C)CCCCC(F)(F)F | [CH2]C(C)(C)C + [CH2]CCC(F)(F)F | 89.2 |
| methylsulfonyl | CC(C)(C)CCCCS(C)(=O)=O | [CH2]C(C)(C)C + [CH2]CCS(C)(=O)=O | 89.3 |
| bromo | CC(C)(C)CCCCBr | [CH2]C(C)(C)C + [CH2]CCBr | 89.2 |
| fluoro | CC(C)(C)CCCCF | [CH2]C(C)(C)C + [CH2]CCF | 88.9 |
| mercapto | CC(C)(C)CCCCS | [CH2]C(C)(C)C + [CH2]CCS | 88.7 |
| formyl | CC(C)(C)CCCCC=O | [CH2]C(C)(C)C + [CH2]CCC=O | 88.8 |
| cyclopropyl | CC(C)(C)CCCCC1CC1 | [CH2]C(C)(C)C + [CH2]CCC1CC1 | 88.7 |
| benzyl | CC(C)(C)CCCCCc1ccccc1 | [CH2]C(C)(C)C + [CH2]CCCc1ccccc1 | 88.5 |
| phenyl | CC(C)(C)CCCCc1ccccc1 | [CH2]C(C)(C)C + [CH2]CCc1ccccc1 | 89.0 |
| chloro | CC(C)(C)CCCCCl | [CH2]C(C)(C)C + [CH2]CCCl | 89.2 |
| isopropyl | CC(C)CCCCC(C)(C)C | [CH2]CCC(C)C + [CH2]C(C)(C)C | 88.7 |
| H | CCCCC(C)(C)C | [CH2]CC + [CH2]C(C)(C)C | 88.6 |